**Geometry, computed (isolated molecules, Å, at the energy minimum)**

48
C17H25BrN2O3
C 2.0359 1.7474 3.7433
H -1.4078 2.2615 -3.6982
H -0.0886 1.3898 2.1490
H -1.2274 -2.5397 -4.3610
H -0.7353 -2.2828 -2.6826
O 3.7797 -0.7676 2.8010
H -4.2315 -1.2095 -1.8330
C -0.3861 -0.0488 -1.4199
H 1.2902 1.5987 1.0837
H 0.5250 1.6693 -4.9145
H 0.2575 -0.2255 4.2928
H -3.3696 -1.8629 -3.8518
O 0.2624 -0.2213 -4.1205
C -1.3907 -1.9233 -3.4803
H 1.2269 -0.7826 0.4608
C 1.1140 -0.6207 3.7430
H -1.5817 0.4409 0.2521
H -0.3481 2.3846 -2.2794
C -1.0245 -0.4798 -3.7515
C 0.6476 -1.7703 2.8637
H 3.0379 2.4581 5.4778
H 0.5789 -0.4405 -1.7280
H 0.1435 -2.5175 3.4749
C -1.2964 0.4264 -2.5447
C 0.7905 0.8876 1.7425
H -2.6898 -1.4946 -1.0507
C 1.7176 0.5013 2.8938
N -0.2942 -1.2769 1.8644
H 3.3968 0.6679 1.4453
H 1.8834 1.1452 5.7824
H -2.9706 0.9149 -1.2519
H -0.6666 -2.0541 1.3339
C 0.3416 -0.3354 0.9463
O 1.8166 2.8568 3.3143
C -3.1539 -1.1260 -1.9657
H 1.8498 -0.9861 4.4574
N -2.7773 -2.0373 -3.0502
C -2.7670 0.3534 -2.1646
C -0.6362 0.0565 -0.1156
H 1.5235 -2.2495 2.4056
C 3.0728 0.0876 2.3291
C 2.6469 1.5191 5.0997
H 1.4495 1.3033 -3.4403
C -0.6867 1.7315 -3.0799
Br -2.2114 0.0828 -5.3311
H 3.4333 0.7668 5.0499
H -3.3657 0.7975 -2.9589
C 0.4852 1.2038 -3.9323

Structure: CC(=O)[C@@]1(C=O)CCN[C@@H](/C=C/[C@]23CCNC[C@]2(Br)OCC3)C1

34
C14H16O4
C 1.8767 1.4948 0.9239
H -2.1402 -1.2280 -3.1442
C 2.6650 2.5438 1.3821
C -0.9809 -2.0865 -0.3200
H -1.9281 0.1717 2.6553
C -0.7042 -1.1017 -1.4872
C -2.0973 -0.8967 -2.1096
C -2.4741 -1.8751 -0.0727
H 1.1755 0.9792 1.5646
H 2.5838 2.8599 2.4123
H 0.9113 -1.9256 0.7285
H -3.7721 -0.6547 1.1379
H -0.3574 -2.8101 1.5951
H -0.0124 -1.5662 -2.1872
H -2.3769 0.1557 -2.0565
H -2.0308 -1.5969 2.6635
C 2.8732 1.7306 -1.2723
O -3.0164 -1.7012 -1.3698
C -1.8128 -0.7186 2.0418
C 3.6583 2.7775 -0.8000
O -0.6093 1.2643 -0.9415
C -0.0650 0.2033 -1.0630
H 2.9356 1.3953 -2.2973
H 4.3480 3.2727 -1.4684
C 3.5545 3.1852 0.5249
O 1.2671 0.0127 -0.8718
C -2.7263 -0.6719 0.8292
H -0.8436 -3.0966 -0.7089
H 4.1650 3.9990 0.8892
H -2.5232 0.2471 0.2791
H -2.9373 -2.7681 0.3501
C -0.1536 -1.9480 0.9475
O -0.4486 -0.7550 1.6468
C 1.9968 1.1079 -0.4013

Structure: O=C(Oc1ccccc1)[C@@H]1CO[C@@H]2CCOC[C@@H]21

34
C14H16O4
H 2.6862 -0.6466 0.6325
H -0.9703 -0.7340 1.5942
O -1.4116 3.0055 -0.8194
C 2.8627 -3.9342 -1.3975
H -3.0049 3.7259 1.4067
H 4.8151 -4.1823 -0.5427
O 0.5035 -1.2239 -0.7605
H -3.7431 1.5040 2.1445
H -0.1396 1.4947 0.8309
H 0.8815 -3.4035 -2.0821
C 2.7451 -1.5686 0.0733
H -1.3297 3.3743 1.8647
H -2.5837 -0.3189 0.9813
C 1.6870 -1.9616 -0.7312
C -0.7836 0.7012 -1.0657
C 0.5642 0.0549 -1.2261
C 3.9353 -3.5580 -0.5978
O -1.8725 0.7663 2.6017
C -1.0533 1.0808 0.3939
H -2.8692 2.2737 3.4773
H 2.9052 -4.8507 -1.9680
C -0.9183 2.0649 -1.7824
C -2.0161 2.2314 0.1947
H 0.0421 2.4205 -2.1449
O 1.5588 0.5662 -1.6548
C 3.8740 -2.3761 0.1342
H -2.9735 1.8249 -0.1738
C -2.2596 2.9357 1.5016
H -1.6192 1.9925 -2.6157
C 1.7286 -3.1317 -1.4694
C -1.6427 0.0907 1.3732
H 4.7069 -2.0796 0.7554
H -1.5436 -0.0047 -1.4039
C -2.7614 1.8663 2.4756

Structure: O=C(Oc1ccccc1)[C@@H]1CO[C@@H]2CCOC[C@H]21

34
C14H16O4
H -1.5590 -1.5634 1.1082
H 0.5438 -1.3741 -0.0945
O -2.6826 -1.4628 -0.6233
C -0.3722 -1.3663 -0.6861
O -0.8740 1.1626 1.1584
C -0.1542 -2.1273 -1.9887
H -2.8750 0.1100 -1.9037
C -1.5518 -1.9564 0.0853
H -0.1562 3.7392 0.9104
C -0.3705 0.9908 0.0827
H -1.1507 -5.1165 -1.2380
C -1.2705 -4.0365 -1.2779
H 3.5111 4.6173 2.9586
C -0.8793 0.0607 -0.9846
H -2.0779 -3.7975 -1.9780
C -1.5789 -3.4703 0.0956
C 0.8712 3.5047 1.1421
H -0.5182 0.4067 -1.9518
H 3.2155 1.1657 0.4207
C 2.9384 3.9881 2.2931
C -2.4131 -0.1024 -0.9422
C 1.4693 2.3797 0.5954
H 0.7699 -1.8046 -2.4658
O 0.7931 1.5702 -0.3176
H -2.5570 -3.8093 0.4385
O -0.0453 -3.5170 -1.7742
H -2.8374 0.5524 -0.1796
H -0.8304 -3.8252 0.8058
H -0.9876 -1.9234 -2.6734
C 3.5211 2.8599 1.7278
H 1.1597 5.1828 2.4355
C 1.6164 4.3067 1.9983
C 2.7841 2.0464 0.8739
H 4.5484 2.6092 1.9492

Structure: O=C(Oc1ccccc1)[C@@H]1CO[C@H]2CCOC[C@H]21